Calculated conformers (gas phase, atoms numbered as in the SMILES, hydrogens last, from a machine-learned potential, ±0.4 kJ/mol)

**O=C(Nc1ccccc1)C1(O)CCC1**

{"conformer": "1", "shape": "O1-C2-N3-C4 0°; C2-N3-C4-C5 180°; O1-C2-C10-O11 180°; C2-C10-O11-H21 -180°; hydrogen bond N3-H···O11 1.99 Å", "delta_e_kj_per_mol": 0.0}
{"conformer": "2", "shape": "O1-C2-N3-C4 2°; C2-N3-C4-C5 -7°; O1-C2-C10-O11 162°; C2-C10-O11-H21 -81°; hydrogen bond N3-H···O11 2.11 Å", "delta_e_kj_per_mol": 2.6}
{"conformer": "3", "shape": "O1-C2-N3-C4 -1°; C2-N3-C4-C5 -177°; O1-C2-C10-O11 -169°; C2-C10-O11-H21 89°; hydrogen bond N3-H···O11 2.09 Å", "delta_e_kj_per_mol": 3.7}
{"conformer": "4", "shape": "O1-C2-N3-C4 0°; C2-N3-C4-C5 180°; O1-C2-C10-O11 1°; C2-C10-O11-H21 -1°; hydrogen bond O11-H···O1 1.93 Å", "delta_e_kj_per_mol": 8.9}

**COC(=O)[C@H](O)CC(=O)Cc1ccc(OC)cc1**

{"conformer": "1", "shape": "C1-O2-C3-O4 6°; O2-C3-C5-O6 174°; C3-C5-O6-H23 6°; C3-C5-C7-C8 55°; C5-C7-C8-O9 -31°; hydrogen bond O6-H···O4 2.05 Å", "delta_e_kj_per_mol": 0.0}
{"conformer": "2", "shape": "C1-O2-C3-O4 5°; O2-C3-C5-O6 172°; C3-C5-O6-H23 6°; C3-C5-C7-C8 54°; C5-C7-C8-O9 -23°; hydrogen bond O6-H···O4 2.06 Å", "delta_e_kj_per_mol": 0.3}
{"conformer": "3", "shape": "C1-O2-C3-O4 6°; O2-C3-C5-O6 174°; C3-C5-O6-H23 7°; C3-C5-C7-C8 55°; C5-C7-C8-O9 -32°; hydrogen bond O6-H···O4 2.05 Å", "delta_e_kj_per_mol": 0.4}
{"conformer": "4", "shape": "C1-O2-C3-O4 -2°; O2-C3-C5-O6 -13°; C3-C5-O6-H23 -53°; C3-C5-C7-C8 64°; C5-C7-C8-O9 -3°; hydrogen bond O6-H···O9 2.25 Å", "delta_e_kj_per_mol": 4.8}
{"conformer": "5", "shape": "C1-O2-C3-O4 -2°; O2-C3-C5-O6 -45°; C3-C5-O6-H23 -71°; C3-C5-C7-C8 58°; C5-C7-C8-O9 35°; hydrogen bond O6-H···O9 2.01 Å", "delta_e_kj_per_mol": 8.7}

**CS[C@H]1CCC(=O)[C@H](C=O)C1**

{"conformer": "1", "shape": "C1-S2-C3-C4 168°; C6-C8-C9-O10 -131°", "delta_e_kj_per_mol": 0.0}
{"conformer": "2", "shape": "C1-S2-C3-C4 66°; C6-C8-C9-O10 -127°", "delta_e_kj_per_mol": 1.3}
{"conformer": "3", "shape": "C1-S2-C3-C4 169°; C6-C8-C9-O10 -127°", "delta_e_kj_per_mol": 1.4}
{"conformer": "4", "shape": "C1-S2-C3-C4 73°; C6-C8-C9-O10 -123°", "delta_e_kj_per_mol": 3.3}
{"conformer": "5", "shape": "C1-S2-C3-C4 -60°; C6-C8-C9-O10 -120°", "delta_e_kj_per_mol": 6.1}

**CS[C@H]1CCC(=O)[C@@H](C=O)C1**

{"conformer": "1", "shape": "C1-S2-C3-C4 172°; C6-C8-C9-O10 132°", "delta_e_kj_per_mol": 0.0}
{"conformer": "2", "shape": "C1-S2-C3-C4 69°; C6-C8-C9-O10 129°", "delta_e_kj_per_mol": 1.1}
{"conformer": "3", "shape": "C1-S2-C3-C4 171°; C6-C8-C9-O10 -134°", "delta_e_kj_per_mol": 1.7}
{"conformer": "4", "shape": "C1-S2-C3-C4 -69°; C6-C8-C9-O10 127°", "delta_e_kj_per_mol": 2.0}
{"conformer": "5", "shape": "C1-S2-C3-C4 69°; C6-C8-C9-O10 -129°", "delta_e_kj_per_mol": 2.8}